Calculated vibrations (gas phase, harmonic)

COCNC(=S)NCC(C)=O, C6H12N2O2S:

Vibrational wavenumbers, cm⁻¹: 26, 35, 52, 65, 90, 101, 145, 183, 207, 237, 256, 314, 390, 427, 467, 479, 548, 596, 639, 652, 681, 809, 858, 867, 938, 978, 1044, 1091, 1113, 1159, 1186, 1197, 1218, 1236, 1250, 1254, 1329, 1354, 1394, 1408, 1445, 1472, 1480, 1486, 1494, 1499, 1509, 1520, 1531, 1573, 1779, 3012, 3025, 3036, 3048, 3064, 3086, 3099, 3119, 3158, 3169, 3514, 3652
Zero-point energy: 497 kJ/mol
Entropy at 298.15 K (vibrations below 60 cm^-1 counted as 60): 487.0 J/(mol K)
Rotational constants (GHz): 1.061, 0.640, 0.428

C=CC[C@H](F)COc1ccccc1, C11H13FO:

Vibrational wavenumbers, cm⁻¹: 24, 39, 71, 82, 119, 160, 198, 242, 252, 387, 400, 420, 435, 452, 514, 541, 622, 643, 666, 702, 764, 830, 841, 878, 898, 944, 948, 970, 976, 979, 996, 1014, 1020, 1043, 1057, 1102, 1114, 1148, 1171, 1178, 1195, 1245, 1284, 1289, 1306, 1329, 1331, 1359, 1392, 1410, 1430, 1459, 1491, 1495, 1500, 1536, 1637, 1653, 1695, 3020, 3048, 3057, 3073, 3121, 3141, 3149, 3184, 3191, 3204, 3212, 3220, 3239
Zero-point energy: 567 kJ/mol
Entropy at 298.15 K (vibrations below 60 cm^-1 counted as 60): 464.2 J/(mol K)
Rotational constants (GHz): 1.432, 0.419, 0.378

CC(=O)N1CCCNC1, C6H12N2O:

Vibrational wavenumbers, cm⁻¹: 46, 98, 181, 202, 280, 351, 403, 435, 443, 500, 579, 592, 630, 730, 800, 861, 886, 910, 968, 998, 1019, 1043, 1056, 1070, 1152, 1191, 1195, 1242, 1279, 1294, 1355, 1364, 1381, 1393, 1397, 1410, 1465, 1479, 1480, 1490, 1496, 1498, 1500, 1518, 1724, 3024, 3026, 3032, 3050, 3051, 3083, 3100, 3122, 3144, 3172, 3174, 3518
Zero-point energy: 490 kJ/mol
Entropy at 298.15 K (vibrations below 60 cm^-1 counted as 60): 380.1 J/(mol K)
Rotational constants (GHz): 2.804, 1.356, 1.060

C1CNC[C@H]2CCOC[C@H]2C1, C9H17NO:

Vibrational wavenumbers, cm⁻¹: 109, 123, 159, 238, 272, 304, 307, 330, 374, 423, 447, 519, 537, 633, 668, 734, 793, 836, 858, 874, 895, 897, 926, 977, 998, 1017, 1024, 1056, 1068, 1100, 1118, 1140, 1159, 1191, 1200, 1213, 1241, 1258, 1268, 1296, 1301, 1310, 1318, 1341, 1354, 1365, 1378, 1388, 1395, 1404, 1412, 1420, 1428, 1482, 1484, 1497, 1499, 1504, 1507, 1512, 1522, 2952, 2964, 2966, 2968, 2986, 3000, 3030, 3032, 3035, 3053, 3059, 3079, 3090, 3093, 3099, 3108, 3567
Zero-point energy: 679 kJ/mol
Entropy at 298.15 K (vibrations below 60 cm^-1 counted as 60): 396.3 J/(mol K)
Rotational constants (GHz): 1.961, 0.894, 0.726